Conformers, calculated (isolated molecules, atoms numbered as in the SMILES, hydrogens last, from a machine-learned potential, ±0.1 kcal/mol)

C=C[C@@H](N/C=C/S)Oc1ccccc1:

conformer: shape | ΔE (kcal/mol)
- 1: C1-C2-C3-N4 10°; C2-C3-N4-C5 -100°; C3-N4-C5-C6 15°; C5-C6-S7-H22 -114°; C2-C3-O8-C9 161° | 0.00
- 2: C1-C2-C3-N4 -121°; C2-C3-N4-C5 -173°; C3-N4-C5-C6 6°; C5-C6-S7-H22 -7°; C2-C3-O8-C9 94° | 0.46
- 3: C1-C2-C3-N4 -127°; C2-C3-N4-C5 65°; C3-N4-C5-C6 137°; C5-C6-S7-H22 1°; C2-C3-O8-C9 176° | 1.68
- 4: C1-C2-C3-N4 112°; C2-C3-N4-C5 -177°; C3-N4-C5-C6 -145°; C5-C6-S7-H22 -4°; C2-C3-O8-C9 83° | 2.95

CC(=O)N[C@@H]1CN1c1ccc(Cl)cc1:

- 1: C1-C2-N4-C5 -178°; C2-N4-C5-C6 -115°; C6-N7-C8-C9 129° | 0.00
- 2: C1-C2-N4-C5 -177°; C2-N4-C5-C6 165°; C6-N7-C8-C9 -139° | 0.00
- 3: C1-C2-N4-C5 -8°; C2-N4-C5-C6 -89°; C6-N7-C8-C9 -53° | 2.10
- 4: C1-C2-N4-C5 1°; C2-N4-C5-C6 147°; C6-N7-C8-C9 -60° | 2.15
- 5: C1-C2-N4-C5 -179°; C2-N4-C5-C6 -118°; C6-N7-C8-C9 41° | 2.93

CC(=O)OCC(O)(O)CN:

- 1: C1-C2-O4-C5 179°; C2-O4-C5-C6 90°; O4-C5-C6-O7 -51°; C5-C6-O7-H16 -48°; C5-C6-O8-H17 -160°; hydrogen bond O7-H···O3 2.26 Å; hydrogen bond O8-H···N10 2.13 Å | 0.00
- 2: C1-C2-O4-C5 -180°; C2-O4-C5-C6 -178°; O4-C5-C6-O7 68°; C5-C6-O7-H16 160°; C5-C6-O8-H17 62°; hydrogen bond O7-H···N10 2.12 Å | 1.22
- 3: C1-C2-O4-C5 178°; C2-O4-C5-C6 -176°; O4-C5-C6-O7 -175°; C5-C6-O7-H16 -82°; C5-C6-O8-H17 -158°; hydrogen bond O8-H···N10 2.08 Å | 1.32
- 4: C1-C2-O4-C5 -173°; C2-O4-C5-C6 109°; O4-C5-C6-O7 -62°; C5-C6-O7-H16 158°; C5-C6-O8-H17 80°; hydrogen bond O7-H···N10 2.07 Å | 1.40
- 5: C1-C2-O4-C5 -179°; C2-O4-C5-C6 96°; O4-C5-C6-O7 176°; C5-C6-O7-H16 91°; C5-C6-O8-H17 66°; hydrogen bond O7-H···N10 2.10 Å; hydrogen bond N10-H···O3 2.21 Å | 1.63

CN(C)C/C(CN)=N/O:

- 1: C1-N2-C4-C5 -164°; N2-C4-C5-C6 60°; C4-C5-C6-N7 -99°; C5-C6-N7-H20 58°; C5-N8-O9-H22 178° | 0.00
- 2: C1-N2-C4-C5 -71°; N2-C4-C5-C6 -61°; C4-C5-C6-N7 -108°; C5-C6-N7-H20 60°; C5-N8-O9-H22 178° | 0.79
- 3: C1-N2-C4-C5 -67°; N2-C4-C5-C6 -54°; C4-C5-C6-N7 -69°; C5-C6-N7-H20 62°; C5-N8-O9-H22 180° | 1.65
- 4: C1-N2-C4-C5 -73°; N2-C4-C5-C6 -65°; C4-C5-C6-N7 129°; C5-C6-N7-H20 -67°; C5-N8-O9-H22 24°; hydrogen bond O9-H···N7 1.85 Å | 2.19
- 5: C1-N2-C4-C5 -167°; N2-C4-C5-C6 57°; C4-C5-C6-N7 136°; C5-C6-N7-H20 -66°; C5-N8-O9-H22 20°; hydrogen bond O9-H···N7 1.82 Å | 2.58

CN(C)C/C(CN)=N\O:

- 1: C1-N2-C4-C5 71°; N2-C4-C5-C6 42°; C4-C5-C6-N7 44°; C5-C6-N7-H20 -77°; C5-N8-O9-H22 179° | 0.00
- 2: C1-N2-C4-C5 172°; N2-C4-C5-C6 138°; C4-C5-C6-N7 56°; C5-C6-N7-H20 -170°; C5-N8-O9-H22 16°; hydrogen bond O9-H···N2 1.80 Å | 0.01
- 3: C1-N2-C4-C5 -69°; N2-C4-C5-C6 -69°; C4-C5-C6-N7 178°; C5-C6-N7-H20 -61°; C5-N8-O9-H22 179° | 0.36
- 4: C1-N2-C4-C5 -64°; N2-C4-C5-C6 136°; C4-C5-C6-N7 174°; C5-C6-N7-H20 -61°; C5-N8-O9-H22 17°; hydrogen bond O9-H···N2 1.82 Å | 0.60
- 5: C1-N2-C4-C5 171°; N2-C4-C5-C6 -62°; C4-C5-C6-N7 73°; C5-C6-N7-H20 -180°; C5-N8-O9-H22 -180°; hydrogen bond N7-H···N2 2.30 Å | 0.78

Cc1ccc(C[C@@H](O)Oc2ccccc2)cc1:

- 1: C4-C5-C6-C7 -84°; C5-C6-C7-O8 -55°; C6-C7-O8-H26 51°; C6-C7-O9-C10 165°; C7-O9-C10-C11 11° | 0.00
- 2: C4-C5-C6-C7 95°; C5-C6-C7-O8 -54°; C6-C7-O8-H26 50°; C6-C7-O9-C10 164°; C7-O9-C10-C11 12° | 0.01
- 3: C4-C5-C6-C7 95°; C5-C6-C7-O8 -55°; C6-C7-O8-H26 50°; C6-C7-O9-C10 164°; C7-O9-C10-C11 12° | 0.04
- 4: C4-C5-C6-C7 91°; C5-C6-C7-O8 172°; C6-C7-O8-H26 59°; C6-C7-O9-C10 161°; C7-O9-C10-C11 17° | 1.14
- 5: C4-C5-C6-C7 -95°; C5-C6-C7-O8 63°; C6-C7-O8-H26 56°; C6-C7-O9-C10 164°; C7-O9-C10-C11 -168° | 1.89